Calculated bonds broken and formed (gas phase, 298.15 K, bond dissociation enthalpies in kJ/mol, from a machine-learned potential, ±2 kJ/mol)

COc1cocc1Cl + hydrogen ([H][H]) -> hydrogen chloride (Cl) + COc1ccoc1; broken Cl-C in COc1cocc1Cl 422.7, H-H in hydrogen ([H][H]) 435.4; formed Cl-H in hydrogen chloride (Cl) 431.1, C-H in COc1ccoc1 506.5; ΔH 858.1 - 937.6 = -79.5 kJ/mol

c1noc2c1CCS2 + hydrogen chloride (Cl) -> Clc1noc2c1CCS2 + hydrogen ([H][H]); broken C-H in c1noc2c1CCS2 484.8, Cl-H in hydrogen chloride (Cl) 431.1; formed C-Cl in Clc1noc2c1CCS2 407.3, H-H in hydrogen ([H][H]) 435.4; ΔH 915.9 - 842.7 = 73.2 kJ/mol

OCCCC=Cc1cccs1 + chlorine (ClCl) -> 2-chlorothiophene (Clc1cccs1) + OCCCC=CCl; broken C-C in OCCCC=Cc1cccs1 514.1, Cl-Cl in chlorine (ClCl) 242.0; formed C-Cl in 2-chlorothiophene (Clc1cccs1) 409.4, C-Cl in OCCCC=CCl 404.0; ΔH 756.1 - 813.4 = -57.3 kJ/mol

CC(C)(C)COc1cccc(Cl)c1 + chlorine (ClCl) -> CC(C)(CCl)COc1cccc(Cl)c1 + hydrogen chloride (Cl); broken C-H in CC(C)(C)COc1cccc(Cl)c1 429.1, Cl-Cl in chlorine (ClCl) 242.0; formed C-Cl in CC(C)(CCl)COc1cccc(Cl)c1 360.6, H-Cl in hydrogen chloride (Cl) 431.1; ΔH 671.1 - 791.7 = -120.6 kJ/mol